# Bond strengths, computed (gas phase, 298.15 K, from a machine-learned potential, ±0.6 kcal/mol)

## COCC(=N)Cc1ccc(N)cc1

bond: radicals formed; bond dissociation enthalpy (kcal/mol)
C-H: COCC(=N)Cc1c[c]c(N)cc1 + [H]; 113.0
C-H: COCC(=N)Cc1[c]cc(N)cc1 + [H]; 112.5
C-N: COCC(=N)Cc1cc[c]cc1 + [NH2]; 104.2
C-H: [CH2]OCC(=N)Cc1ccc(N)cc1 + [H]; 96.6
C-C: [CH2]C(=N)COC + Nc1cc[c]cc1; 95.5
N-H: COCC(=[N])Cc1ccc(N)cc1 + [H]; 90.9
N-H: COCC(=N)Cc1ccc([NH])cc1 + [H]; 90.4
C-C: [CH2]OC + N=[C]Cc1ccc(N)cc1; 86.6
C-H: CO[CH]C(=N)Cc1ccc(N)cc1 + [H]; 85.3
C-H: COCC(=N)[CH]c1ccc(N)cc1 + [H]; 84.6
C-O: [CH3] + N=C(C[O])Cc1ccc(N)cc1; 83.8
C-C: COC[C]=N + [CH2]c1ccc(N)cc1; 77.9
C-O: C[O] + [CH2]C(=N)Cc1ccc(N)cc1; 77.4

## O=C(Cc1ccccc1)C1CC1

C-H: O=C(Cc1cc[c]cc1)C1CC1 + [H]; 112.9
C-H: O=C(Cc1[c]cccc1)C1CC1 + [H]; 112.6
C-H: O=C(Cc1c[c]ccc1)C1CC1 + [H]; 112.6
C-H: O=C(Cc1ccccc1)C1[CH]C1 + [H]; 109.4
C-H: O=C(Cc1ccccc1)[C]1CC1 + [H]; 105.4
C-C: [CH2]C(=O)C1CC1 + [c]1ccccc1; 96.9
C-C: O=[C]Cc1ccccc1 + [CH]1CC1; 96.3
C-H: O=C([CH]c1ccccc1)C1CC1 + [H]; 83.8
C-C: O=[C]C1CC1 + [CH2]c1ccccc1; 72.3